# Conformers, calculated (gas phase, atoms numbered as in the SMILES, hydrogens last, ±0.1 kcal/mol)

## C1C[C@H]2CCC[C@H]3NCN[C@H]3C[C@H]2C1

conformer	shape	energy above the lowest (kcal/mol)
1	differs in other angles	0.00
2	differs in other angles	2.06
3	differs in other angles	2.70
4	differs in other angles	4.29

## C1C[C@H]2CCC[C@H]3NCN[C@@H]3C[C@H]2C1

conformer	shape	energy above the lowest (kcal/mol)
1	differs in other angles	0.00
2	differs in other angles	2.53
3	differs in other angles	3.55
4	differs in other angles	4.48
5	differs in other angles	4.92

## C1C[C@H]2CCN(C[C@H]3CCNC3)[C@H]2C1

conformer	shape	energy above the lowest (kcal/mol)
1	C5-N6-C7-C8 66°; N6-C7-C8-C9 58°	0.00
2	C5-N6-C7-C8 167°; N6-C7-C8-C9 -178°	0.58
3	C5-N6-C7-C8 63°; N6-C7-C8-C9 59°	1.53
4	C5-N6-C7-C8 170°; N6-C7-C8-C9 -178°	1.80
5	C5-N6-C7-C8 -174°; N6-C7-C8-C9 59°	2.39

## C1C[C@H]2CCN[C@]2(NC[C@@H]2CNSC2)CN1

conformer	shape	energy above the lowest (kcal/mol)
1	N6-C7-N8-C9 -65°; C7-N8-C9-C10 140°; N8-C9-C10-C11 -53°; C4 on C3 equatorial; N6 on C7 equatorial; N8 on C7 axial	0.00
2	N6-C7-N8-C9 -54°; C7-N8-C9-C10 -171°; N8-C9-C10-C11 -175°; C4 on C3 equatorial; N6 on C7 equatorial; N8 on C7 axial; hydrogen bond N8-H···N16 2.29 Å	2.43
3	N6-C7-N8-C9 64°; C7-N8-C9-C10 -167°; N8-C9-C10-C11 -64°; C4 on C3 equatorial; N6 on C7 equatorial; N8 on C7 axial; hydrogen bond N8-H···N16 2.21 Å	3.67
4	N6-C7-N8-C9 -81°; C7-N8-C9-C10 172°; N8-C9-C10-C11 -180°; C4 on C3 equatorial; N6 on C7 equatorial; N8 on C7 axial	5.82
5	N6-C7-N8-C9 -38°; C7-N8-C9-C10 -62°; N8-C9-C10-C11 -153°; C4 on C3 equatorial; N6 on C7 equatorial; N8 on C7 axial	7.39

## C1C[C@H]2CCN[C@]23CCS[C@H]3C1

conformer	shape	energy above the lowest (kcal/mol)
1	C4 on C3 equatorial; N6 on C7 axial; C8 on C7 equatorial; S10 on C11 equatorial	0.00
2	differs in other angles	2.17
3	differs in other angles	3.42

## C1C[C@H]2CCN[C@]23CCS[C@@H]3C1

conformer	shape	energy above the lowest (kcal/mol)
1	C4 on C3 equatorial; N6 on C7 axial; C8 on C7 equatorial; S10 on C11 axial	0.00
2	C4 on C3 axial; N6 on C7 equatorial; C8 on C7 axial; S10 on C11 equatorial	1.27
3	differs in other angles	2.02
4	differs in other angles	5.93